## Bond lengths and angles (calculated, gas phase, atoms numbered as in the SMILES, hydrogens last)

### O=C(O)C[C@H](O)c1ccccc1

bond: length (Å)
O1=C2: 1.208
C2-O3: 1.342
C2-C4: 1.501
C4-C5: 1.528
C5-O6: 1.412
C5-C7: 1.506
C7:C8: 1.392
C8:C9: 1.392
C9:C10: 1.390
C10:C11: 1.391
C11:C12: 1.389
C12:C7: 1.394

angle: value (degrees)
O1-C2-O3: 122.2
O1-C2-C4: 125.4
O3-C2-C4: 112.3
C2-C4-C5: 112.2
C4-C5-O6: 110.7
C4-C5-C7: 109.9
O6-C5-C7: 109.2
C5-C7-C8: 121.1
C5-C7-C12: 119.6
C8-C7-C12: 119.3
C7-C8-C9: 120.1
C8-C9-C10: 120.4
C9-C10-C11: 119.7
C10-C11-C12: 119.9

### CSC[C@](N)(O)F

bond: length (Å)
C1-S2: 1.803
S2-C3: 1.799
C3-C4: 1.524
C4-N5: 1.413
C4-O6: 1.366
C4-F7: 1.419

angle: value (degrees)
C1-S2-C3: 101.8
S2-C3-C4: 113.8
C3-C4-N5: 111.4
C3-C4-O6: 113.4
C3-C4-F7: 105.9
N5-C4-O6: 107.9
N5-C4-F7: 110.4
O6-C4-F7: 107.8

### C[C@H](Sc1oc(F)cc1/C=C/c1nc[nH]n1)c1cnccn1

bond: length (Å)
C1-C2: 1.520
C2-S3: 1.847
S3-C4: 1.721
C4:O5: 1.390
O5:C6: 1.334
C6-F7: 1.310
C6:C8: 1.347
C8:C9: 1.441
C9-C10: 1.447
C10=C11: 1.341
C11-C12: 1.450
C12:N13: 1.370
N13:C14: 1.314
C14:N15: 1.343
N15:N16: 1.350
C2-C17: 1.499
C17:C18: 1.395
C18:N19: 1.333
N19:C20: 1.332
C20:C21: 1.392
C21:N22: 1.330
C9:C4: 1.371
N16:C12: 1.328
N22:C17: 1.336

angle: value (degrees)
C1-C2-S3: 106.6
C1-C2-C17: 113.5
S3-C2-C17: 109.5
C2-S3-C4: 101.0
S3-C4-O5: 118.5
S3-C4-C9: 131.9
O5-C4-C9: 109.6
C4-O5-C6: 105.3
O5-C6-F7: 114.6
O5-C6-C8: 114.1
F7-C6-C8: 131.3
C6-C8-C9: 104.3
C8-C9-C10: 128.3
C8-C9-C4: 106.7